A relaxed molecule: computed positions (Å); atoms in the order of the SMILES, hydrogens last

## CC(=O)N/C=C/C=N/S(C)(=O)=O

Double bonds: C2=O3, C5=C6, C7=N8, S9=O11, S9=O12

C5=C6 E: N4 and C7 on opposite sides
C7=N8 E: C6 and S9 on opposite sides

atom x y z
C1 -0.117 -2.921 3.934
C2 -0.058 -1.571 3.274
O3 -0.147 -0.523 3.872
N4 0.076 -1.609 1.894
C5 0.112 -0.468 1.130
C6 0.240 -0.456 -0.209
C7 0.284 0.801 -0.905
N8 0.414 0.850 -2.183
S9 0.527 2.386 -2.830
C10 -0.717 2.282 -4.069
O11 0.143 3.386 -1.876
O12 1.801 2.476 -3.468
H13 0.210 -2.821 4.964
H14 0.498 -3.657 3.420
H15 -1.149 -3.270 3.931
H16 0.161 -2.503 1.440
H17 0.032 0.441 1.710
H18 0.325 -1.365 -0.791
H19 0.206 1.717 -0.314
H20 -1.682 2.139 -3.593
H21 -0.472 1.458 -4.730
H22 -0.688 3.228 -4.604